Calculated heats of reaction (isolated molecules, 298.15 K, from a machine-learned potential, ±0.7 kcal/mol):

reaction                                                                            type                                                ΔH (kcal/mol)  Gibbs energy of reaction (kcal/mol)
COC(=O)COc1cccc(C(C)=O)c1 + hydrogen cyanide (C#N) = COC(=O)COc1cccc(C(C)(O)C#N)c1  addition of hydrogen cyanide to the carbonyl group  -7.1           4.5
COC(=O)COc1cccc(C(C)=O)c1 + methane (C) = ethane (CC) + COC(=O)COc1cccc(C=O)c1      exchange of groups with methane                     8.7            7.9
BrCCCC1CO1 + ammonia (N) = NCCCC1CO1 + hydrogen bromide (Br)                        exchange of bromine for amino                       5.2            6.5
BrCCCC1CO1 + water (O) = OCC(O)CCCBr                                                opening of the epoxide with water                   -21.6          -10.4
CC(C)c1ccccc1C(=O)O = isopropylbenzene (CC(C)c1ccccc1) + carbon dioxide (O=C=O)     loss of carbon dioxide                              -7.0           -18.2
CC(C)c1ccccc1C(=O)O + methanol (CO) = COC(=O)c1ccccc1C(C)C + water (O)              esterification with methanol                        -4.9           -3.7